# Bond lengths and angles, calculated (gas phase, atoms numbered as in the SMILES, hydrogens last)

## CCO[C@@]12CCC[C@H](OC)[C@@H]1CCC[C@@H](/C=N/O)[C@H]2CC

bond: length (Å)
C1-C2: 1.511
C2-O3: 1.414
O3-C4: 1.440
C4-C5: 1.535
C5-C6: 1.524
C6-C7: 1.524
C7-C8: 1.515
C8-O9: 1.420
O9-C10: 1.409
C8-C11: 1.543
C11-C12: 1.533
C12-C13: 1.528
C13-C14: 1.536
C14-C15: 1.528
C15-C16: 1.502
C16=N17: 1.272
N17-O18: 1.408
C15-C19: 1.549
C19-C20: 1.533
C20-C21: 1.525
C11-C4: 1.540
C19-C4: 1.552

angle: value (degrees)
C1-C2-O3: 106.9
C2-O3-C4: 118.2
O3-C4-C5: 109.3
O3-C4-C11: 102.4
O3-C4-C19: 109.0
C5-C4-C11: 110.2
C5-C4-C19: 111.4
C11-C4-C19: 114.1
C4-C5-C6: 111.9
C5-C6-C7: 110.5
C6-C7-C8: 110.6
C7-C8-O9: 106.9
C7-C8-C11: 112.1
O9-C8-C11: 112.5

## COC(=O)C[C@@H](F)C(C)=O

bond: length (Å)
C1-O2: 1.434
O2-C3: 1.337
C3=O4: 1.205
C3-C5: 1.506
C5-C6: 1.510
C6-F7: 1.386
C6-C8: 1.526
C8-C9: 1.496
C8=O10: 1.210

angle: value (degrees)
C1-O2-C3: 114.4
O2-C3-O4: 124.0
O2-C3-C5: 111.2
O4-C3-C5: 124.9
C3-C5-C6: 111.8
C5-C6-F7: 109.6
C5-C6-C8: 112.4
F7-C6-C8: 111.0
C6-C8-C9: 118.1
C6-C8-O10: 117.7
C9-C8-O10: 124.2

## c1csc(CCC[C@@H]2O[C@@H]3CC[C@@H]3CS2)n1

bond: length (Å)
C1:C2: 1.363
C2:S3: 1.711
S3:C4: 1.729
C4-C5: 1.496
C5-C6: 1.532
C6-C7: 1.530
C7-C8: 1.515
C8-O9: 1.404
O9-C10: 1.413
C10-C11: 1.531
C11-C12: 1.549
C12-C13: 1.549
C13-C14: 1.515
C14-S15: 1.817
C4:N16: 1.304
N16:C1: 1.372
S15-C8: 1.846
C13-C10: 1.549

angle: value (degrees)
C2-C1-N16: 115.9
C1-C2-S3: 109.4
C2-S3-C4: 89.8
S3-C4-C5: 121.6
S3-C4-N16: 114.2
C5-C4-N16: 124.1
C4-C5-C6: 113.1
C5-C6-C7: 114.7
C6-C7-C8: 113.8
C7-C8-O9: 109.1
C7-C8-S15: 109.2
O9-C8-S15: 110.7
C8-O9-C10: 110.2
O9-C10-C11: 114.5

## c1csc(CCC[C@@H]2O[C@H]3CC[C@H]3CS2)n1

bond: length (Å)
C1:C2: 1.362
C2:S3: 1.711
S3:C4: 1.730
C4-C5: 1.497
C5-C6: 1.530
C6-C7: 1.526
C7-C8: 1.515
C8-O9: 1.408
O9-C10: 1.406
C10-C11: 1.541
C11-C12: 1.549
C12-C13: 1.551
C13-C14: 1.521
C14-S15: 1.809
C4:N16: 1.302
N16:C1: 1.372
S15-C8: 1.815
C13-C10: 1.547

angle: value (degrees)
C2-C1-N16: 115.8
C1-C2-S3: 109.3
C2-S3-C4: 89.8
S3-C4-C5: 121.9
S3-C4-N16: 114.1
C5-C4-N16: 123.9
C4-C5-C6: 112.0
C5-C6-C7: 113.9
C6-C7-C8: 113.2
C7-C8-O9: 108.0
C7-C8-S15: 109.6
O9-C8-S15: 112.5
C8-O9-C10: 115.7
O9-C10-C11: 122.2

## O=[N+]([O-])/N=C\C=C\OC(F)(F)F

bond: length (Å)
O1=N2: 1.212
N2-O3: 1.212
N2-N4: 1.434
N4=C5: 1.282
C5-C6: 1.447
C6=C7: 1.334
C7-O8: 1.366
O8-C9: 1.360
C9-F10: 1.311
C9-F11: 1.330
C9-F12: 1.330

angle: value (degrees)
O1-N2-O3: 127.7
O1-N2-N4: 116.1
O3-N2-N4: 116.1
N2-N4-C5: 112.6
N4-C5-C6: 127.9
C5-C6-C7: 118.7
C6-C7-O8: 119.9
C7-O8-C9: 115.7
O8-C9-F10: 107.6
O8-C9-F11: 111.6
O8-C9-F12: 111.6
F10-C9-F11: 109.3
F10-C9-F12: 109.3
F11-C9-F12: 107.3

## CC(=O)CCC(=O)OCCO

bond: length (Å)
C1-C2: 1.501
C2=O3: 1.215
C2-C4: 1.511
C4-C5: 1.517
C5-C6: 1.510
C6=O7: 1.203
C6-O8: 1.345
O8-C9: 1.439
C9-C10: 1.514
C10-O11: 1.413

angle: value (degrees)
C1-C2-O3: 122.0
C1-C2-C4: 116.6
O3-C2-C4: 121.3
C2-C4-C5: 112.8
C4-C5-C6: 114.5
C5-C6-O7: 124.0
C5-C6-O8: 112.0
O7-C6-O8: 124.0
C6-O8-C9: 115.7
O8-C9-C10: 110.7
C9-C10-O11: 112.2